**Calculated geometry (isolated molecules, Å, at the energy minimum)**

37
C14H14N4O3S2
C -0.08 -1.92 0.10
H 1.77 -2.75 -0.59
H 1.57 -1.47 4.05
C -1.87 1.87 -2.50
H -2.53 2.74 -2.48
C -0.44 2.27 -2.79
H -0.38 2.89 -3.69
C -0.89 0.05 -1.04
H 1.49 1.30 -3.01
O -1.64 -3.35 1.57
C -1.94 1.14 -1.16
H -0.50 -1.50 3.01
S 1.37 2.30 0.96
H -1.79 1.86 -0.35
C -1.04 -0.93 -0.05
N 0.61 0.59 2.65
H 2.11 -2.84 3.03
O 0.73 -4.09 1.27
C 0.43 1.04 -2.97
C 1.17 -1.01 -1.71
H -2.23 1.21 -3.29
C 1.67 0.13 1.92
H -2.92 0.70 -1.00
S -0.25 -3.07 1.42
C -0.75 2.59 2.72
N -1.61 3.26 3.08
N 2.21 0.90 0.99
H 0.19 0.56 -3.93
C 1.04 -1.97 -0.73
C 0.23 0.01 -1.87
C 1.52 -1.93 3.07
H 2.04 -1.03 -2.36
C 0.33 1.79 2.21
O 2.18 -1.07 2.11
H -0.06 2.88 -1.96
H -1.91 -0.92 0.59
N 0.16 -2.24 2.78

Structure: N#Cc1nc(OCNS(=O)(=O)c2ccc3c(c2)CCCC3)ns1